**Isomers of C10H10O2S (computed, isolated molecules, 298.15 K, from a machine-learned potential, ±1 kJ/mol)**

isomer: ΔH relative to the lowest isomer listed (kJ/mol)
C=C(/C=C\C(=O)OC)c1cccs1: 16.1
C=C(/C=C/C(=O)OC)c1cccs1: 0.0